Calculated effects of one substituent (isolated molecules, 298.15 K, machine-learned potential, ±2 kJ/mol):

**Bond dissociation enthalpy**

substituent: molecule; product; bond dissociation enthalpy (kJ/mol)
- carbamoyl: NC(=O)c1ccccc1; NC(=O)c1[c]cccc1 + [H]; 463
- isopropyl: CC(C)c1ccccc1; CC(C)c1[c]cccc1 + [H]; 468
- cyclopropyl: c1ccc(C2CC2)cc1; [c]1ccccc1C1CC1 + [H]; 469
- aminomethyl: NCc1ccccc1; NCc1[c]cccc1 + [H]; 470
- methyl: Cc1ccccc1; Cc1[c]cccc1 + [H]; 470
- ethyl: CCc1ccccc1; CCc1[c]cccc1 + [H]; 471
- methoxy: COc1ccccc1; COc1[c]cccc1 + [H]; 471
- phenyl: c1ccc(-c2ccccc2)cc1; [c]1ccccc1-c1ccccc1 + [H]; 471
- hydroxymethyl: OCc1ccccc1; OCc1[c]cccc1 + [H]; 471
- acetamido: CC(=O)Nc1ccccc1; CC(=O)Nc1[c]cccc1 + [H]; 472
- amino: Nc1ccccc1; Nc1[c]cccc1 + [H]; 473
- hydroxy: Oc1ccccc1; Oc1[c]cccc1 + [H]; 474
- formyl: O=Cc1ccccc1; O=Cc1[c]cccc1 + [H]; 474
- methoxycarbonyl: COC(=O)c1ccccc1; COC(=O)c1[c]cccc1 + [H]; 476
- acetoxy: CC(=O)Oc1ccccc1; CC(=O)Oc1[c]cccc1 + [H]; 477
- trifluoromethyl: FC(F)(F)c1ccccc1; FC(F)(F)c1[c]cccc1 + [H]; 477
- methylsulfonyl: CS(=O)(=O)c1ccccc1; CS(=O)(=O)c1[c]cccc1 + [H]; 479
- chloro: Clc1ccccc1; Clc1[c]cccc1 + [H]; 479
- cyano: N#Cc1ccccc1; N#Cc1[c]cccc1 + [H]; 479
- fluoro: Fc1ccccc1; Fc1[c]cccc1 + [H]; 482

**Proton affinity**

substituent: molecule; product; proton affinity (kJ/mol)
- acetoxy: CC(=O)OCOCOCc1cccs1; CC(=O)OC[OH+]COCc1cccs1; 834
- H: COCOCc1cccs1; C[OH+]COCc1cccs1; 845
- phenoxy: c1ccc(OCOCOCc2cccs2)cc1; c1ccc(OC[OH+]COCc2cccs2)cc1; 849
- methylthio: CSCOCOCc1cccs1; CSC[OH+]COCc1cccs1; 853
- benzyl: c1ccc(CCOCOCc2cccs2)cc1; c1ccc(CC[OH+]COCc2cccs2)cc1; 877
- 4-aminophenyl: Nc1ccc(COCOCc2cccs2)cc1; Nc1ccc(C[OH+]COCc2cccs2)cc1; 887